Calculated conformers of CC(C)c1occc1N (gas phase, atoms numbered as in the SMILES, hydrogens last, ±0.1 kcal/mol)

conformer	shape	relative energy (kcal/mol)
1	C1-C2-C4-O5 -61°; C7-C8-N9-H19 45°	0.00
2	C1-C2-C4-O5 114°; C7-C8-N9-H19 -33°	1.23